**Proton affinity by substituent, computed (gas phase, 298.15 K, ±3 kJ/mol)**

substituent: molecule, product, proton affinity (kJ/mol)
4-chlorophenyl: Clc1ccc(CSSCc2cccs2)cc1, Clc1ccc(C[SH+]SCc2cccs2)cc1, 833
trimethylsilyl: C[Si](C)(C)CSSCc1cccs1, C[Si](C)(C)C[SH+]SCc1cccs1, 852
phenoxy: c1ccc(OCSSCc2cccs2)cc1, c1ccc(OC[SH+]SCc2cccs2)cc1, 814
hydroxymethyl: OCCSSCc1cccs1, OCC[SH+]SCc1cccs1, 837
H: CSSCc1cccs1, C[SH+]SCc1cccs1, 822
2-hydroxyethyl: OCCCSSCc1cccs1, OCCC[SH+]SCc1cccs1, 832
isopropyl: CC(C)CSSCc1cccs1, CC(C)C[SH+]SCc1cccs1, 840
4-nitrophenyl: O=[N+]([O-])c1ccc(CSSCc2cccs2)cc1, O=[N+]([O-])c1ccc(C[SH+]SCc2cccs2)cc1, 810